Computed geometry (gas phase, Å, at the energy minimum)

42
C15H25NO
H -0.36 -2.16 1.83
C 1.76 0.17 0.22
C -2.02 -0.45 0.59
C 2.67 1.38 0.42
H -1.83 -3.65 -0.23
H -3.14 -2.24 1.15
C 0.10 1.79 -0.88
C 0.28 0.60 0.12
C -1.18 1.49 -1.66
C -2.80 -1.73 0.25
H 0.25 -2.21 -1.16
N 0.80 4.07 -0.62
H 0.93 1.78 -1.59
H -1.19 1.98 -2.63
H 1.50 -0.44 2.26
C -0.43 -1.98 -0.33
H -2.06 1.85 -1.10
H 1.17 5.86 -0.27
C -1.81 -2.61 -0.55
H 2.61 2.11 -0.39
C 0.05 3.12 -0.22
H 0.01 0.95 1.12
O 0.56 5.24 0.12
C 0.18 -2.53 0.96
H -0.65 3.29 0.60
H 2.03 -0.32 -0.73
H 0.04 -3.62 0.95
C 1.67 -2.26 1.13
H 3.71 1.05 0.49
H -1.71 -0.45 1.64
H -2.61 0.45 0.45
C -0.77 -0.47 -0.31
C -1.19 -0.02 -1.73
H 3.09 -0.75 1.61
H 2.42 1.89 1.35
H 2.04 -2.85 1.97
H -0.44 -0.36 -2.45
H -3.69 -1.51 -0.34
H -2.06 -2.60 -1.61
C 2.02 -0.80 1.37
H 2.20 -2.62 0.24
H -2.15 -0.43 -2.04

Structure: C[C@H]1CCC[C@H]2CCC[C@]23CC[C@@H](/C=N/O)[C@H]13

29
C13H15N
C -0.30 -0.01 0.59
C 1.46 -0.72 -3.95
C 0.59 -0.37 -1.67
H 3.93 -0.36 -4.90
H 1.05 1.16 -3.13
C -1.25 0.46 2.87
H -1.73 -2.17 4.97
C -2.27 -0.15 5.42
H 1.85 0.84 -5.32
N 3.27 -0.76 -5.56
C 1.92 -0.25 -5.29
H 0.17 1.52 -0.86
H 1.48 -1.80 -3.79
H -2.69 1.95 5.57
H -2.66 -0.38 6.40
H 0.58 -1.45 -1.50
C 0.17 0.45 -0.69
C 1.05 0.09 -2.96
C -0.74 0.83 1.55
H -0.83 -1.65 2.75
C -1.74 -1.15 4.61
C -1.78 1.46 3.70
H -0.75 1.89 1.34
H 3.57 -0.50 -6.49
H -0.29 -1.08 0.76
H -1.79 2.48 3.34
H 1.26 -0.65 -6.06
C -2.28 1.16 4.96
C -1.24 -0.86 3.36

Structure: NC/C=C/C=C/C=C/c1ccccc1